Calculated bonds broken and formed (isolated molecules, 298.15 K, bond dissociation enthalpies in kcal/mol, ±0.5 kcal/mol)

CCCC#CCS(C)(=O)=O + O -> CS(=O)(=O)CC#CCCCO + [H][H]; broken C-H in CCCC#CCS(C)(=O)=O 101.4, O-H in O 118.6; formed C-O in CS(=O)(=O)CC#CCCCO 95.0, H-H in [H][H] 104.1; ΔH 220.0 - 199.1 = 20.9 kcal/mol